Calculated bond lengths and angles (gas phase, atoms numbered as in the SMILES, hydrogens last)

COCC/C=C/C1CC1:

bond,length (Å)
C1-O2,1.407
O2-C3,1.411
C3-C4,1.517
C4-C5,1.497
C5=C6,1.334
C6-C7,1.481
C7-C8,1.509
C8-C9,1.504
C9-C7,1.499

angle,value (degrees)
C1-O2-C3,111.5
O2-C3-C4,108.6
C3-C4-C5,112.6
C4-C5-C6,123.8
C5-C6-C7,125.6
C6-C7-C8,119.6
C6-C7-C9,121.5
C8-C7-C9,60.0
C7-C8-C9,59.7
C8-C9-C7,60.3

O=C(C[C@@H]1CCN(B(O)O)[C@H](Cl)C1)n1ccnn1:

bond,length (Å)
O1=C2,1.202
C2-C3,1.498
C3-C4,1.534
C4-C5,1.519
C5-C6,1.521
C6-N7,1.472
N7-B8,1.433
B8-O9,1.365
B8-O10,1.370
N7-C11,1.404
C11-Cl12,1.873
C11-C13,1.533
C2-N14,1.424
N14:C15,1.360
C15:C16,1.362
C16:N17,1.372
N17:N18,1.290
C13-C4,1.527
N18:N14,1.359

angle,value (degrees)
O1-C2-C3,126.0
O1-C2-N14,118.6
C3-C2-N14,115.3
C2-C3-C4,111.1
C3-C4-C5,113.1
C3-C4-C13,109.4
C5-C4-C13,108.7
C4-C5-C6,109.1
C5-C6-N7,112.0
C6-N7-B8,118.3
C6-N7-C11,118.6
B8-N7-C11,121.2
N7-B8-O9,117.0
N7-B8-O10,124.5

O=C(O)C/N=C/C=C/[SiH3]:

bond,length (Å)
O1=C2,1.198
C2-O3,1.338
C2-C4,1.522
C4-N5,1.449
N5=C6,1.274
C6-C7,1.457
C7=C8,1.344
C8-Si9,1.859

angle,value (degrees)
O1-C2-O3,122.8
O1-C2-C4,122.5
O3-C2-C4,114.7
C2-C4-N5,111.0
C4-N5-C6,117.9
N5-C6-C7,121.4
C6-C7-C8,122.4
C7-C8-Si9,123.1

O=C(O)C/N=C/C=C\[SiH3]:

bond,length (Å)
O1=C2,1.198
C2-O3,1.338
C2-C4,1.522
C4-N5,1.449
N5=C6,1.276
C6-C7,1.456
C7=C8,1.346
C8-Si9,1.864

angle,value (degrees)
O1-C2-O3,122.8
O1-C2-C4,122.6
O3-C2-C4,114.6
C2-C4-N5,110.8
C4-N5-C6,117.9
N5-C6-C7,120.3
C6-C7-C8,124.9
C7-C8-Si9,129.6